Isomers, computed (gas phase, 298.15 K):

C8H12O5 (±0.02 eV):

isomer: relative enthalpy (eV)
COC(=O)C[C@H](CC(C)=O)C(=O)O: 0.000
CC(=O)CCC(=O)OCOC(C)=O: 0.255
C=C[C@H](CC(=O)O)OC(=O)CCO: 0.748
COCCOC(=O)/C=C/OC(C)=O: 1.584

C15H15NO (±0.03 eV):

CC(=O)Nc1ccc(-c2ccc(C)cc2)cc1: 0.000
O=C(CCc1ccccc1)Nc1ccccc1: 0.210
NCC(=O)c1cccc(Cc2ccccc2)c1: 0.786
CC(=O)Nc1cccc2ccc(C3CC3)cc12: 0.826
Cc1ccc(/C=N/COc2ccccc2)cc1: 1.434
CCOc1ccc(/C=C/c2ccncc2)cc1: 1.577
O=NC(Cc1ccccc1)Cc1ccccc1: 2.922
C=CC[C@H](C=C)O/C=C\c1ccc(C#N)cc1: 3.001

C16H17NO (±0.012 eV):

CC(=O)C[C@H]1CCC=C[C@@H]1c1ccc(C#N)cc1: 0.000
CC(=O)C[C@H]1CCC=C[C@H]1c1ccc(C#N)cc1: 0.007

C11H21N (±0.01 eV):

CC[C@H]1CC[C@@H]2NCCC[C@H]2C1: 0.000
CC[C@H]1CC[C@H]2NCCC[C@H]2C1: 0.079
CC[C@H]1CC[C@H]2NCCC[C@@H]2C1: 0.273
CC[C@H]1CC[C@@H]2NCCC[C@@H]2C1: 0.375

C13H19N5O3S (±0.014 eV):

COC(=O)[C@](C[C@@H]1CNC[C@H]2CC[C@@H]12)(NC=O)c1nnsn1: 0.000
COC(=O)[C@](C[C@H]1CNC[C@H]2CC[C@H]21)(NC=O)c1nnsn1: 0.076
COC(=O)[C@](C[C@H]1CNC[C@H]2CC[C@@H]21)(NC=O)c1nnsn1: 0.339
COC(=O)[C@](C[C@@H]1CNC[C@H]2CC[C@H]12)(NC=O)c1nnsn1: 0.439

C8H15NO (±0.009 eV):

C1C[C@H]2CCONC[C@@H]2C1: 0.000
C1C[C@H]2CCONC[C@H]2C1: 0.082

C10H14NOP (±0.01 eV):

C#C[C@H]1CCO[C@@](C#N)(P(C)C)C1: 0.000
C#C[C@H]1CCO[C@](C#N)(P(C)C)C1: 0.079

C6H10Br2O2 (±0.009 eV):

OC[C@H]1OC[C@H](Br)C[C@@H]1Br: 0.000
OC[C@H]1OC[C@@H](Br)C[C@@H]1Br: 0.020
OC[C@H]1OC[C@H](Br)C[C@H]1Br: 0.071
OC[C@H]1OC[C@@H](Br)C[C@H]1Br: 0.240